# Heats of reaction (computed, isolated molecules, 298.15 K, ±0.9 kcal/mol)

{"reaction": "CC(=O)CNC(=O)c1cccc(S)c1 + chlorine (ClCl) ⇌ O=C(CCl)CNC(=O)c1cccc(S)c1 + hydrogen chloride (Cl)", "type": "chlorination of a saturated carbon", "delta_h_kcal_per_mol": -23.8, "gibbs_energy_of_reaction_kcal_per_mol": -22.7}
{"reaction": "CC(=O)CNC(=O)c1cccc(S)c1 + water (O) ⇌ CC(O)(O)CNC(=O)c1cccc(S)c1", "type": "hydration of the carbonyl group", "delta_h_kcal_per_mol": -7.0, "gibbs_energy_of_reaction_kcal_per_mol": 6.1}
{"reaction": "CC(=O)CNC(=O)c1cccc(S)c1 + nitric acid (O[N+](=O)[O-]) ⇌ CC(=O)CNC(=O)c1cc(S)ccc1[N+](=O)[O-] + water (O)", "type": "nitration of the aromatic ring with nitric acid", "delta_h_kcal_per_mol": -24.7, "gibbs_energy_of_reaction_kcal_per_mol": -22.9}
{"reaction": "CC(=O)CNC(=O)c1cccc(S)c1 + hydrogen cyanide (C#N) ⇌ CC(O)(C#N)CNC(=O)c1cccc(S)c1", "type": "addition of hydrogen cyanide to the carbonyl group", "delta_h_kcal_per_mol": -12.2, "gibbs_energy_of_reaction_kcal_per_mol": 0.8}
{"reaction": "CC(=O)CNC(=O)c1cccc([N+](=O)[O-])c1 + methane (C) ⇌ acetone (CC(C)=O) + CNC(=O)c1cccc([N+](=O)[O-])c1", "type": "exchange of groups with methane", "delta_h_kcal_per_mol": 5.3, "gibbs_energy_of_reaction_kcal_per_mol": 2.4}
{"reaction": "CC(=O)CNC(=O)c1cccc([N+](=O)[O-])c1 + hydrogen cyanide (C#N) ⇌ CC(O)(C#N)CNC(=O)c1cccc([N+](=O)[O-])c1", "type": "addition of hydrogen cyanide to the carbonyl group", "delta_h_kcal_per_mol": -11.9, "gibbs_energy_of_reaction_kcal_per_mol": 1.2}
{"reaction": "CC(=O)CNC(=O)c1cccc([N+](=O)[O-])c1 + chlorine (ClCl) ⇌ CC(=O)CNC(=O)c1ccc(Cl)c([N+](=O)[O-])c1 + hydrogen chloride (Cl)", "type": "chlorination of the aromatic ring", "delta_h_kcal_per_mol": -21.9, "gibbs_energy_of_reaction_kcal_per_mol": -21.3}
{"reaction": "CC(=O)CNC(=O)c1cccc([N+](=O)[O-])c1 + nitric acid (O[N+](=O)[O-]) ⇌ CC(=O)CNC(=O)c1cccc([N+](=O)[O-])c1[N+](=O)[O-] + water (O)", "type": "nitration of the aromatic ring with nitric acid", "delta_h_kcal_per_mol": -16.0, "gibbs_energy_of_reaction_kcal_per_mol": -14.1}